## Reaction enthalpies from bond strengths (computed, gas phase, 298.15 K, bond dissociation enthalpies in kcal/mol, ±0.5 kcal/mol)

CC(=O)NCC=C=CCCl + hydrogen peroxide (OO) → OC=C=CCCl + CC(=O)NCO; broken C-C in CC(=O)NCC=C=CCCl 72.9, O-O in hydrogen peroxide (OO) 50.1; formed C-O in OC=C=CCCl 84.1, C-O in CC(=O)NCO 93.0; ΔH 123.0 - 177.1 = -54.1 kcal/mol

CC(=O)OCC=C=C[N+](=O)[O-] + water (O) → O=[N+]([O-])C=C=CCO + acetic acid (CC(=O)O); broken C-O in CC(=O)OCC=C=C[N+](=O)[O-] 74.4, O-H in water (O) 118.6; formed C-O in O=[N+]([O-])C=C=CCO 80.9, O-H in acetic acid (CC(=O)O) 109.3; ΔH 193.0 - 190.2 = 2.8 kcal/mol